A molecule relaxed and distorted, computed positions (pm). Atoms in the order of the SMILES, hydrogens last

CN(C)c1ccc(C#N)cc1

Relaxed:
atom x y z
C1 -220.1 6.6 -141.1
N2 -143.8 64.2 -32.4
C3 -218.3 120.8 78.0
C4 -16.8 16.8 -8.7
C5 49.8 -63.5 -103.3
C6 179.0 -107.4 -81.0
C7 246.2 -74.3 36.7
C8 379.6 -120.4 59.9
N9 487.6 -157.9 79.1
C10 180.6 3.5 132.2
C11 51.5 47.9 110.6
H12 -235.3 -101.2 -129.2
H13 -317.2 55.1 -145.1
H14 -170.5 23.9 -236.5
H15 -167.6 208.5 118.0
H16 -315.6 152.8 41.7
H17 -233.3 49.3 159.6
H18 0.9 -91.9 -195.1
H19 228.4 -168.6 -155.2
H20 231.2 28.8 224.3
H21 3.8 107.1 187.1

1462 zJ higher:
atom x y z
C1 -218.9 17.2 -143.5
N2 -134.3 69.5 -26.0
C3 -219.9 121.7 93.4
C4 -31.3 33.7 1.3
C5 50.8 -54.9 -108.9
C6 179.2 -121.2 -77.7
C7 242.9 -88.1 58.7
C8 390.6 -130.4 74.1
N9 490.8 -161.3 78.7
C10 189.5 12.0 138.6
C11 39.8 49.5 115.5
H12 -233.4 -90.9 -130.4
H13 -329.6 67.1 -124.2
H14 -169.0 18.7 -229.7
H15 -171.7 196.1 116.8
H16 -304.6 157.2 29.5
H17 -223.2 47.0 169.2
H18 -11.2 -103.1 -193.9
H19 230.7 -173.3 -166.3
H20 216.2 25.8 216.3
H21 2.3 108.2 192.0